Vibrations, computed (gas phase, harmonic)

O=[N+]([O-])C1=C[C@H]1Cl, C3H2ClNO2

Harmonic vibrations (cm^-1): 43, 100, 202, 346, 364, 510, 611, 675, 750, 812, 832, 940, 1026, 1051, 1268, 1299, 1370, 1594, 1792, 3177, 3308
Zero-point energy: 31.6 kcal/mol
Entropy at 298.15 K (vibrations below 60 cm^-1 counted as 60): 347.9 J/(mol K)
Rotational constants (GHz): 4.980, 1.314, 1.119

O=[N+]([O-])C1=C[C@H]1c1ccccc1, C9H7NO2

Harmonic vibrations (cm^-1): 24, 36, 59, 150, 181, 252, 334, 339, 410, 481, 550, 577, 624, 646, 686, 708, 764, 796, 815, 823, 856, 920, 931, 983, 988, 1007, 1018, 1049, 1067, 1104, 1174, 1200, 1202, 1277, 1315, 1353, 1374, 1399, 1491, 1535, 1585, 1635, 1655, 1795, 3116, 3172, 3174, 3189, 3198, 3210, 3304
Zero-point energy: 88.0 kcal/mol
Entropy at 298.15 K (vibrations below 60 cm^-1 counted as 60): 420.9 J/(mol K)
Rotational constants (GHz): 2.304, 0.519, 0.485

O=[N+]([O-])[C@H]1C=C1O, C3H3NO3

Harmonic vibrations (cm^-1): 40, 152, 257, 339, 404, 457, 529, 706, 710, 739, 818, 901, 993, 1048, 1108, 1203, 1302, 1347, 1402, 1616, 1912, 3160, 3329, 3834
Zero-point energy: 40.5 kcal/mol
Entropy at 298.15 K (vibrations below 60 cm^-1 counted as 60): 338.2 J/(mol K)
Rotational constants (GHz): 5.831, 1.859, 1.788

O=[N+]([O-])[C@H]1C=C1c1ccc(Cl)cc1, C9H6ClNO2

Harmonic vibrations (cm^-1): 37, 42, 47, 95, 151, 246, 276, 305, 319, 412, 430, 447, 521, 556, 558, 642, 699, 731, 748, 758, 794, 842, 850, 910, 946, 971, 986, 1023, 1036, 1065, 1120, 1122, 1166, 1195, 1235, 1303, 1309, 1327, 1399, 1432, 1525, 1613, 1614, 1641, 1828, 3174, 3192, 3196, 3217, 3219, 3308
Zero-point energy: 82.3 kcal/mol
Entropy at 298.15 K (vibrations below 60 cm^-1 counted as 60): 446.1 J/(mol K)
Rotational constants (GHz): 1.998, 0.299, 0.276

O=[N+]([O-])c1ccc(C2=C[C@H]2C(F)(F)F)cc1, C10H6F3NO2

Harmonic vibrations (cm^-1): 29, 32, 40, 58, 85, 129, 222, 227, 245, 278, 365, 392, 418, 428, 494, 517, 526, 543, 554, 628, 645, 686, 702, 730, 747, 775, 850, 853, 865, 880, 921, 989, 999, 1016, 1034, 1063, 1119, 1132, 1167, 1178, 1191, 1196, 1250, 1318, 1320, 1342, 1385, 1407, 1437, 1528, 1587, 1646, 1650, 1820, 3113, 3202, 3202, 3238, 3238, 3303
Zero-point energy: 91.4 kcal/mol
Entropy at 298.15 K (vibrations below 60 cm^-1 counted as 60): 491.5 J/(mol K)
Rotational constants (GHz): 1.537, 0.217, 0.200